Calculated reaction thermochemistry (gas phase, 298.15 K, from a machine-learned potential, ±2 kJ/mol):

reaction	ΔH (kJ/mol)	ΔG (kJ/mol)	log10 K
C=CC1C=N1 + bromine, BrBr → BrCC(Br)C1C=N1	-117.3	-69.9	12.2
CC#CC1C=N1 + chlorine, ClCl → CC#CC1(Cl)C=N1 + hydrogen chloride, Cl	-118.9	-116.8	20.5